**Calculated electron affinities of radicals (isolated molecules, 298.15 K, ±0.5 kcal/mol)**

| radical | anion | electron affinity (kcal/mol) |
| --- | --- | --- |
| C[N]c1nscc1Cl | C[N-]c1nscc1Cl | 49.7 |
| O=[N+]([O-])C1=CC(F)=N[N]1 | O=[N+]([O-])c1cc(F)n[n-]1 | 97.0 |